Geometry (computed, gas phase, Å, at the energy minimum)

37
C14H14F2N4O2S
C -0.2950 -1.9996 -2.1452
O -0.6870 -3.7627 -0.6697
H 1.3487 -2.1653 3.6241
H 1.4628 1.7696 -1.0101
C -0.2566 0.1010 1.9716
C -0.6684 2.3056 -0.8098
O 0.5993 2.2744 -2.8783
H 0.6855 -0.3915 0.0629
H 0.0656 -3.8668 -3.2993
S 0.2558 -0.5064 -3.9125
C -2.3845 2.0029 0.8196
N -0.2243 -0.6923 -2.3719
H 0.2902 4.3109 -2.3716
C -0.0756 1.5445 1.5655
N 0.3799 -2.0739 -4.3330
H 1.5462 0.2145 3.1675
H -1.7605 -0.8468 -0.1288
F -0.3170 2.3441 2.6451
H -1.3135 -0.0286 2.2097
C 0.0551 -2.7891 -3.2720
H -1.4751 2.5878 -1.4767
C 0.6579 2.3380 -1.4468
C -0.9983 1.9821 0.4497
C 0.1525 -0.9029 0.8642
C -0.7004 -2.5581 -0.8243
N 0.6881 -1.7387 2.9891
N -3.4998 1.9891 1.1316
H 0.0786 -0.0670 4.1289
C 1.0019 3.5006 -2.2784
H 2.0452 3.7570 -2.4040
C 1.0948 -1.8757 1.5942
H 0.9811 -2.9043 1.2549
C -1.0787 -1.5992 0.2721
H -1.5837 -2.1696 1.0507
C 0.5764 -0.2996 3.1913
H 2.1350 -1.5651 1.4296
F 1.2180 1.7814 1.2102

Structure: N#C/C(=C/[C@@H]1CO1)C(F)(F)[C@@H]1CNC[C@H]1CC(=O)c1cnsn1

37
C14H14F2N4O2S
H 2.1454 -1.9079 -2.3881
F 0.0583 -0.3450 1.7355
C 1.8944 2.6590 -0.4078
H -1.0859 0.5048 -0.5147
C -3.8394 0.4093 2.4561
O 0.9828 3.6388 -0.9227
N 3.8270 -0.3173 -1.1588
S -3.1352 2.6681 2.2566
C -2.9100 0.4720 1.3833
H 1.2494 4.1067 1.1287
C -1.6085 -0.4415 -0.6313
C 0.1722 -1.3553 -2.2011
C -2.4681 -0.7020 0.5793
C -0.6700 -1.5940 -0.9483
O -2.8233 -1.8134 0.9108
H -1.2758 -2.4871 -1.1109
C 1.0088 -0.8856 0.9158
N -2.4359 1.6921 1.1663
H -4.3390 -0.4830 2.7972
N 1.2708 -2.3200 -2.1040
H 2.7412 2.4495 -1.0493
C 2.8741 -0.0651 -0.5500
H 0.3447 1.7357 0.8130
H -0.1030 -2.6278 0.8815
C 1.3559 -2.8230 -0.7249
H -0.4179 -1.5192 -3.1037
H 0.5288 -0.3192 -2.2268
C 0.3634 -2.0067 0.1162
H 2.3745 -2.7724 -0.3429
H -2.2961 -0.2995 -1.4718
F 1.9398 -1.4407 1.7467
C 1.2459 1.5191 0.2528
C 1.6877 0.2553 0.1860
N -4.0588 1.5756 3.0344
H 1.0494 -3.8692 -0.6928
H 2.5661 4.7157 -0.0056
C 1.7862 3.9933 0.1952

Structure: N#C/C(=C\[C@@H]1CO1)C(F)(F)[C@@H]1CNC[C@@H]1CC(=O)c1cnsn1

37
C14H14F2N4O2S
N -0.3049 -1.1586 -5.2038
C -1.2658 -2.4824 1.4562
C 0.4081 2.5559 1.0604
C 0.1915 5.0483 0.6439
H 0.0251 2.6782 2.0648
C 0.8987 -2.2211 2.2045
C 1.5139 1.1738 -0.5872
H 0.4552 3.5098 -0.9076
C -0.5942 -1.6130 -1.5382
H 0.6617 -1.8981 3.2198
C 0.6899 -1.0565 1.2201
H -1.3025 -0.3196 1.5863
C 1.2113 0.2701 1.7151
N -1.3593 -0.0373 -3.2633
H 0.4672 5.8505 -0.0275
H 1.9137 -2.6084 2.1946
N -0.0600 -3.2393 1.7906
F 0.6266 0.6096 2.8956
N 1.8687 0.9407 -1.6656
S -1.2170 0.1470 -4.8654
C -1.2372 -0.7541 -0.4804
F 2.5479 0.1509 1.9767
H -1.8709 -2.3719 2.3567
C 0.1949 3.6725 0.1312
H -1.8554 -3.0228 0.7188
H 0.5034 -2.6793 -4.0181
C -0.6905 -1.1380 -2.9441
H 0.3673 5.2177 1.6986
O -0.0166 -2.6564 -1.3021
H -2.3195 -0.8732 -0.5976
C 1.0245 1.4115 0.7387
H 1.2375 -1.2809 0.3037
C -0.0870 -1.7781 -4.0588
H 0.2824 -3.6513 0.9305
C -0.8304 -1.0746 0.9541
H -1.0488 0.2896 -0.7353
O -1.0298 4.3888 0.3341

Structure: N#C/C(=C\[C@@H]1CO1)C(F)(F)[C@H]1CNC[C@@H]1CC(=O)c1cnsn1

28
C10H11F3N2O2
N 1.7699 -1.2838 -2.9793
H -0.9818 -2.6605 -3.1429
C 0.3254 1.8945 1.1297
H 1.2014 2.1900 3.0717
H 0.7798 2.7815 0.7080
H 0.3451 -0.9151 -4.4048
C -0.8436 -0.3776 2.2180
C 0.5649 1.5675 2.4611
F 1.2143 0.7361 4.9834
F -0.8941 0.3515 5.1792
C 0.1897 0.0730 4.4400
H 1.0002 0.6776 -2.1421
O -0.0726 -2.6983 -3.4741
H 1.8976 -1.8527 -2.1507
C -0.7292 1.4325 -1.1122
C -0.0195 0.4306 2.9991
C 0.4021 -1.3797 -3.4147
C -1.0790 -0.0452 0.8935
H -0.4355 2.4619 -1.3106
O -1.6540 -0.9714 -2.2612
C -0.5175 -0.5768 -2.4884
H -1.2960 -1.2601 2.6478
H 2.3835 -1.6552 -3.6907
C -0.4930 1.0959 0.3384
H -1.7835 1.3198 -1.3571
F 0.4332 -1.2344 4.5952
N 0.0071 0.5643 -2.0131
H -1.7148 -0.6661 0.2767

Structure: N[C@@H](O)C(=O)NCc1ccc(C(F)(F)F)cc1

26
C12H10ClNO2
H 1.0535 1.2594 1.2280
H -0.3511 -1.1606 5.3022
C -0.5019 0.2720 -0.7804
C 0.1563 -0.9784 -0.4678
H -0.1591 -2.3676 3.1515
H 0.8954 -2.3988 0.8625
C 0.5113 -1.3899 0.7670
C -0.0597 -0.6385 4.4032
H -0.8655 0.8562 0.0549
C -0.5887 0.6278 -4.4498
H -1.1244 1.5395 -4.6548
O 0.4596 -1.0985 -5.5665
C -0.7404 0.7487 -2.0242
N -0.1519 -0.0428 -5.6575
H 0.2402 -0.8147 -3.2190
H -1.2855 1.6789 -2.1227
H 0.8483 2.4628 3.3759
C 0.2163 0.7223 4.4506
C 0.6107 1.4114 3.3120
H 0.3302 -1.6698 -1.2817
C -0.3179 0.1105 -3.2474
Cl 0.0884 1.5647 5.9552
C 0.4134 -0.6338 2.0212
O -0.4375 0.5158 -6.7109
C 0.0507 -1.3070 3.1930
C 0.7096 0.7305 2.1055

Structure: O=[N+]([O-])/C=C/C=C\C=C/c1ccc(Cl)cc1